## Electron affinities of radicals (computed, isolated molecules, 298.15 K, ±0.6 kcal/mol)

| radical | anion | electron affinity (kcal/mol) |
| --- | --- | --- |
| CC(=O)ON1CCC(c2ccccc2)[CH]C1=O | CC(=O)ON1CCC(c2ccccc2)[CH-]C1=O | 45.9 |
| [CH2]C(=O)ON1CCC(c2ccccc2)CC1=O | [CH2-]C(=O)ON1CCC(c2ccccc2)CC1=O | 52.0 |